Electron affinities of radicals, calculated (gas phase, 298.15 K, ±2 kJ/mol)

radical	anion	electron affinity (kJ/mol)
[CH2]C(=O)Oc1ccccc1C(=O)OC	[CH2-]C(=O)Oc1ccccc1C(=O)OC	225
COC(=O)c1ccccc1[S]	COC(=O)c1ccccc1[S-]	250